Molecules in contact (computed, gas phase, best geometry found, against the relaxed molecules far apart, ±0.1 kcal/mol)

| pair | binding energy (kcal/mol) | closest contact |
| --- | --- | --- |
| S/C=C/CBr with pyrrole (c1cc[nH]c1) | 7.7 | H···H 2.62 Å |